Conformers, computed (isolated molecules, atoms numbered as in the SMILES, hydrogens last, machine-learned potential, ±0.004 eV)

O=C(O)c1ccnc(F)c1

conformer: shape | relative energy (eV)
- 1: O1-C2-O3-H11 0°; O1-C2-C4-C5 0° | 0.000
- 2: O1-C2-O3-H11 -172°; O1-C2-C4-C5 23° | 0.279

14
O=C(O)c1ccnc(F)c1 conformer 1, 0.000 eV
O 2.37 -1.45 -0.03
C 1.32 -1.24 0.53
O 0.94 -1.88 1.65
C 0.32 -0.25 0.06
C 0.58 0.49 -1.09
C -0.36 1.41 -1.51
N -1.52 1.63 -0.87
C -1.73 0.92 0.21
F -2.88 1.14 0.84
C -0.87 -0.04 0.74
H 1.65 -2.49 1.86
H 1.50 0.34 -1.63
H -0.20 2.00 -2.40
H -1.13 -0.58 1.64

14
O=C(O)c1ccnc(F)c1 conformer 2, 0.279 eV
O -0.31 2.58 -1.23
C -0.86 1.56 -0.92
O -2.17 1.38 -1.18
C -0.14 0.44 -0.24
C 1.02 0.73 0.47
C 1.69 -0.31 1.10
N 1.28 -1.58 1.05
C 0.19 -1.82 0.37
F -0.20 -3.09 0.32
C -0.58 -0.88 -0.29
H -2.48 0.57 -0.77
H 1.39 1.74 0.51
H 2.59 -0.12 1.66
H -1.44 -1.20 -0.85

O=C(O)c1ccnc(S)c1

- 1: O1-C2-O3-H11 0°; O1-C2-C4-C5 0°; N7-C8-S9-H14 -1° | 0.000
- 2: O1-C2-O3-H11 0°; O1-C2-C4-C5 -179°; N7-C8-S9-H14 1° | 0.003
- 3: O1-C2-O3-H11 0°; O1-C2-C4-C5 178°; N7-C8-S9-H14 180° | 0.036
- 4: O1-C2-O3-H11 0°; O1-C2-C4-C5 -2°; N7-C8-S9-H14 180° | 0.039
- 5: O1-C2-O3-H11 173°; O1-C2-C4-C5 -25°; N7-C8-S9-H14 -1° | 0.269

15
O=C(O)c1ccnc(S)c1 conformer 1, 0.000 eV
O -1.66 -1.16 -2.33
C -1.40 -0.20 -1.65
O -1.98 1.00 -1.81
C -0.40 -0.21 -0.54
C 0.29 -1.40 -0.28
C 1.21 -1.39 0.76
N 1.48 -0.32 1.51
C 0.81 0.80 1.24
S 1.15 2.22 2.23
C -0.14 0.91 0.23
H -2.60 0.89 -2.54
H 0.10 -2.28 -0.86
H 1.77 -2.29 1.00
H 2.05 1.59 2.99
H -0.66 1.84 0.04

15
O=C(O)c1ccnc(S)c1 conformer 2, 0.003 eV
O 0.66 1.10 -2.66
C -0.01 1.33 -1.69
O -0.80 2.41 -1.58
C -0.06 0.46 -0.48
C -0.86 0.77 0.62
C -0.84 -0.11 1.70
N -0.10 -1.22 1.74
C 0.67 -1.49 0.68
S 1.65 -2.95 0.71
C 0.72 -0.68 -0.46
H -0.70 2.90 -2.41
H -1.48 1.65 0.64
H -1.44 0.08 2.57
H 1.23 -3.31 1.93
H 1.35 -0.92 -1.30

15
O=C(O)c1ccnc(S)c1 conformer 3, 0.036 eV
O -0.50 2.28 1.55
C 0.31 1.39 1.43
O 1.41 1.29 2.20
C 0.22 0.30 0.42
C 1.20 -0.69 0.30
C 1.01 -1.66 -0.68
N -0.05 -1.69 -1.50
C -0.97 -0.74 -1.36
S -2.31 -0.89 -2.49
C -0.88 0.28 -0.42
H 1.37 2.04 2.81
H 2.06 -0.70 0.93
H 1.74 -2.44 -0.81
H -2.98 0.18 -2.06
H -1.64 1.04 -0.32

15
O=C(O)c1ccnc(S)c1 conformer 4, 0.039 eV
O 0.80 2.65 -1.18
C 0.04 1.71 -1.13
O -1.05 1.61 -1.90
C 0.21 0.55 -0.22
C 1.33 0.51 0.61
C 1.48 -0.58 1.45
N 0.60 -1.59 1.52
C -0.46 -1.53 0.72
S -1.54 -2.91 0.89
C -0.71 -0.48 -0.17
H -1.07 2.41 -2.45
H 2.06 1.31 0.58
H 2.33 -0.66 2.11
H -2.44 -2.51 -0.02
H -1.58 -0.47 -0.80

O=C(O)c1ccnc([N+](=O)[O-])c1

- 1: O1-C2-O3-H13 0°; O1-C2-C4-C5 0°; N7-C8-N9-O10 0° | 0.000
- 2: O1-C2-O3-H13 0°; O1-C2-C4-C5 180°; N7-C8-N9-O10 -1° | 0.013
- 3: O1-C2-O3-H13 -174°; O1-C2-C4-C5 17°; N7-C8-N9-O10 -4° | 0.280
- 4: O1-C2-O3-H13 -172°; O1-C2-C4-C5 -155°; N7-C8-N9-O10 7° | 0.320

16
O=C(O)c1ccnc([N+](=O)[O-])c1 conformer 1, 0.000 eV
O -2.50 -1.18 -1.69
C -1.61 -0.39 -1.58
O -1.34 0.56 -2.49
C -0.67 -0.35 -0.42
C -0.83 -1.28 0.59
C 0.04 -1.24 1.67
N 1.02 -0.34 1.78
C 1.14 0.52 0.80
N 2.24 1.51 0.95
O 2.94 1.45 1.94
O 2.36 2.33 0.04
C 0.35 0.59 -0.33
H -1.99 0.46 -3.20
H -1.62 -2.02 0.53
H -0.05 -1.95 2.48
H 0.52 1.34 -1.08

16
O=C(O)c1ccnc([N+](=O)[O-])c1 conformer 2, 0.013 eV
O 2.31 -0.16 1.86
C 1.69 0.70 1.31
O 1.96 2.01 1.45
C 0.53 0.45 0.40
C -0.17 1.48 -0.22
C -1.23 1.14 -1.05
N -1.61 -0.11 -1.28
C -0.92 -1.06 -0.68
N -1.37 -2.45 -0.95
O -2.32 -2.61 -1.69
O -0.72 -3.34 -0.40
C 0.16 -0.87 0.17
H 2.71 2.08 2.05
H 0.11 2.51 -0.06
H -1.80 1.91 -1.55
H 0.67 -1.69 0.63

16
O=C(O)c1ccnc([N+](=O)[O-])c1 conformer 3, 0.280 eV
O 2.85 -1.22 1.19
C 1.95 -1.34 0.41
O 1.87 -2.41 -0.39
C 0.86 -0.31 0.29
C 1.10 0.95 0.83
C 0.10 1.92 0.74
N -1.08 1.69 0.17
C -1.27 0.49 -0.32
N -2.60 0.25 -0.95
O -3.43 1.14 -0.89
O -2.76 -0.84 -1.48
C -0.37 -0.56 -0.31
H 1.14 -2.32 -1.02
H 2.04 1.15 1.32
H 0.26 2.91 1.15
H -0.66 -1.50 -0.73

16
O=C(O)c1ccnc([N+](=O)[O-])c1 conformer 4, 0.320 eV
O 2.00 0.02 -2.31
C 1.10 0.71 -1.94
O 0.82 1.87 -2.57
C 0.23 0.35 -0.78
C -1.07 0.80 -0.62
C -1.80 0.38 0.49
N -1.31 -0.44 1.42
C -0.07 -0.85 1.23
N 0.46 -1.76 2.28
O -0.30 -2.15 3.14
O 1.65 -2.05 2.19
C 0.76 -0.52 0.18
H 0.15 2.37 -2.09
H -1.55 1.45 -1.35
H -2.82 0.71 0.64
H 1.76 -0.91 0.09

O=Cc1cc(C(=O)O)ccn1

- 1: O1-C2-C3-C4 0°; C4-C5-C6-O7 -179°; C5-C6-O8-H14 -180° | 0.000
- 2: O1-C2-C3-C4 0°; C4-C5-C6-O7 0°; C5-C6-O8-H14 -180° | 0.016
- 3: O1-C2-C3-C4 -179°; C4-C5-C6-O7 -1°; C5-C6-O8-H14 -180° | 0.179
- 4: O1-C2-C3-C4 180°; C4-C5-C6-O7 179°; C5-C6-O8-H14 180° | 0.182
- 5: O1-C2-C3-C4 1°; C4-C5-C6-O7 165°; C5-C6-O8-H14 -4° | 0.253

16
O=Cc1cc(C(=O)O)ccn1 conformer 1, 0.000 eV
O -2.62 -0.74 -2.16
C -1.48 -1.15 -2.20
C -0.43 -0.77 -1.22
C -0.73 0.11 -0.18
C 0.29 0.43 0.71
C 0.10 1.36 1.85
O 0.97 1.67 2.63
O -1.16 1.83 1.93
C 1.55 -0.14 0.52
C 1.73 -1.00 -0.56
N 0.77 -1.32 -1.42
H -1.14 -1.85 -2.98
H -1.72 0.52 -0.08
H -1.18 2.42 2.69
H 2.36 0.10 1.20
H 2.70 -1.46 -0.73

16
O=Cc1cc(C(=O)O)ccn1 conformer 2, 0.016 eV
O -0.15 2.43 2.65
C -0.59 1.31 2.62
C -0.46 0.40 1.45
C 0.20 0.82 0.30
C 0.29 -0.08 -0.76
C 1.00 0.35 -2.00
O 1.50 1.43 -2.15
O 1.02 -0.61 -2.94
C -0.28 -1.34 -0.62
C -0.91 -1.65 0.57
N -1.01 -0.81 1.60
H -1.13 0.86 3.47
H 0.62 1.81 0.23
H 1.49 -0.24 -3.69
H -0.22 -2.06 -1.43
H -1.36 -2.63 0.71

16
O=Cc1cc(C(=O)O)ccn1 conformer 3, 0.179 eV
O 0.61 3.70 -1.31
C 0.66 2.88 -0.43
C 0.23 1.45 -0.58
C 0.33 0.62 0.53
C -0.08 -0.71 0.39
C 0.02 -1.61 1.57
O 0.45 -1.27 2.65
O -0.41 -2.85 1.31
C -0.56 -1.13 -0.84
C -0.61 -0.21 -1.88
N -0.23 1.06 -1.77
H 1.04 3.13 0.58
H 0.71 0.97 1.47
H -0.31 -3.35 2.13
H -0.88 -2.15 -0.98
H -0.98 -0.51 -2.85

16
O=Cc1cc(C(=O)O)ccn1 conformer 4, 0.182 eV
O -0.98 -2.63 2.70
C -0.23 -2.19 1.87
C -0.49 -0.95 1.07
C 0.47 -0.56 0.14
C 0.23 0.59 -0.61
C 1.18 1.10 -1.63
O 0.99 2.08 -2.30
O 2.28 0.33 -1.73
C -0.95 1.29 -0.39
C -1.85 0.80 0.56
N -1.63 -0.29 1.28
H 0.73 -2.68 1.64
H 1.37 -1.13 0.01
H 2.83 0.73 -2.41
H -1.16 2.18 -0.96
H -2.78 1.33 0.75

O=Cc1cc(C2CC2)ccn1

- 1: O1-C2-C3-C4 0°; C4-C5-C6-C7 -35° | 0.000
- 2: O1-C2-C3-C4 0°; C4-C5-C6-C7 -145° | 0.009
- 3: O1-C2-C3-C4 -180°; C4-C5-C6-C7 35° | 0.200
- 4: O1-C2-C3-C4 -180°; C4-C5-C6-C7 125° | 0.270

O=Cc1cc(Cc2ccccc2)ccn1

- 1: O1-C2-C3-C4 1°; C4-C5-C6-C7 -122°; C5-C6-C7-C8 65° | 0.000
- 2: O1-C2-C3-C4 1°; C4-C5-C6-C7 48°; C5-C6-C7-C8 69° | 0.010
- 3: O1-C2-C3-C4 -1°; C4-C5-C6-C7 93°; C5-C6-C7-C8 94° | 0.012
- 4: O1-C2-C3-C4 -180°; C4-C5-C6-C7 -51°; C5-C6-C7-C8 -56° | 0.188